Conformers, calculated (isolated molecules, atoms numbered as in the SMILES, hydrogens last, ±0.004 eV)

CCO[C@H]1[C@H]2CC[C@@H]2CCN[C@H]1S(N)(=O)=O

conformer: shape, ΔE (eV)
- 1: C1-C2-O3-C4 -175°; C2-O3-C4-C5 106°; N11-C12-S13-N14 56°; C12-S13-N14-H35 47°; hydrogen bond N14-H···O3 2.04 Å, 0.000
- 2: C1-C2-O3-C4 180°; C2-O3-C4-C5 108°; N11-C12-S13-N14 60°; C12-S13-N14-H35 83°, 0.055
- 3: C1-C2-O3-C4 178°; C2-O3-C4-C5 105°; N11-C12-S13-N14 53°; C12-S13-N14-H35 -71°; hydrogen bond N14-H···O3 2.23 Å, 0.085
- 4: C1-C2-O3-C4 173°; C2-O3-C4-C5 130°; N11-C12-S13-N14 46°; C12-S13-N14-H35 -89°; hydrogen bond N11-H···O3 2.24 Å, 0.088
- 5: C1-C2-O3-C4 -85°; C2-O3-C4-C5 136°; N11-C12-S13-N14 -65°; C12-S13-N14-H35 -140°, 0.093

CCO[C@H]1[C@@H]2CC[C@H]2CCN[C@H]1S(N)(=O)=O

- 1: C1-C2-O3-C4 175°; C2-O3-C4-C5 74°; N11-C12-S13-N14 50°; C12-S13-N14-H35 -70°; hydrogen bond N14-H···O3 2.21 Å, 0.000
- 2: C1-C2-O3-C4 82°; C2-O3-C4-C5 77°; N11-C12-S13-N14 49°; C12-S13-N14-H35 -69°; hydrogen bond N14-H···O3 2.23 Å, 0.044
- 3: C1-C2-O3-C4 83°; C2-O3-C4-C5 83°; N11-C12-S13-N14 61°; C12-S13-N14-H35 47°; hydrogen bond N14-H···O3 1.99 Å, 0.083
- 4: C1-C2-O3-C4 174°; C2-O3-C4-C5 77°; N11-C12-S13-N14 53°; C12-S13-N14-H35 -141°, 0.092
- 5: C1-C2-O3-C4 -81°; C2-O3-C4-C5 144°; N11-C12-S13-N14 -156°; C12-S13-N14-H35 141°, 0.171

CCO[C@H]1[C@@H]2CCC[C@@H]2OCC1(OC)OC

- 1: C1-C2-O3-C4 82°; C2-O3-C4-C5 78°; C11-C12-O13-C14 177°; C11-C12-O15-C16 51°; O3 on C4 axial; C6 on C5 axial; C8 on C9 equatorial; O13 on C12 equatorial; O15 on C12 axial, 0.000
- 2: C1-C2-O3-C4 179°; C2-O3-C4-C5 140°; C11-C12-O13-C14 -57°; C11-C12-O15-C16 -178°; O3 on C4 axial; C6 on C5 axial; C8 on C9 equatorial; O13 on C12 equatorial; O15 on C12 axial, 0.022
- 3: C1-C2-O3-C4 -82°; C2-O3-C4-C5 143°; C11-C12-O13-C14 -179°; C11-C12-O15-C16 62°; O3 on C4 equatorial; C6 on C5 equatorial; C8 on C9 axial; O13 on C12 axial; O15 on C12 equatorial, 0.120
- 4: C1-C2-O3-C4 81°; C2-O3-C4-C5 116°; C11-C12-O13-C14 -179°; C11-C12-O15-C16 62°; O3 on C4 equatorial; C6 on C5 equatorial; C8 on C9 axial; O13 on C12 axial; O15 on C12 equatorial, 0.166
- 5: C1-C2-O3-C4 168°; C2-O3-C4-C5 79°; C11-C12-O13-C14 -52°; C11-C12-O15-C16 178°, 0.176

CCO[C@H]1[C@H]2CCN[C@H]21

- 1: C1-C2-O3-C4 -176°; C2-O3-C4-C5 84°, 0.000
- 2: C1-C2-O3-C4 177°; C2-O3-C4-C5 -155°, 0.004
- 3: C1-C2-O3-C4 177°; C2-O3-C4-C5 -158°, 0.014
- 4: C1-C2-O3-C4 73°; C2-O3-C4-C5 -168°, 0.043
- 5: C1-C2-O3-C4 -73°; C2-O3-C4-C5 98°, 0.050